Bond strengths of NN=CC=CB(O)O, calculated (isolated molecules, 298.15 K, ±1.9 kJ/mol)

bond,radicals formed,bond dissociation enthalpy (kJ/mol)
N-N,[NH2] (amino radical) + [N]=CC=CB(O)O,273.5
N-H,[NH]N=CC=CB(O)O + [H] (hydrogen atom),360.9
C-H,NN=C[C]=CB(O)O + [H] (hydrogen atom),407.6
C-H,NN=[C]C=CB(O)O + [H] (hydrogen atom),416.4
C-H,NN=CC=[C]B(O)O + [H] (hydrogen atom),442.8
C-C,[CH]=NN + [CH]=CB(O)O,448.7
O-H,NN=CC=CB([O])O + [H] (hydrogen atom),486.3
C-B,[CH]=CC=NN + O[B]O,492.6
B-O,NN=CC=C[B]O + [OH] (hydroxyl radical),620.1